**Geometry and vibrations of CC(C)(C)[C@H]1C[C@H](OC(F)(F)F)[C@@H]2CCCCC[C@H]21, C15H25F3O, calculated (isolated molecules, Å, at the energy minimum)**

44
CC(C)(C)[C@H]1C[C@H](OC(F)(F)F)[C@@H]2CCCCC[C@H]21
C 1.905 0.443 -2.482
C 1.906 -0.658 -1.418
C 3.360 -0.852 -0.970
C 1.434 -1.983 -2.019
C 1.065 -0.338 -0.165
C 1.477 0.916 0.616
C 0.410 0.995 1.689
O 0.649 -0.072 2.649
C 1.008 0.320 3.867
F 1.242 -0.753 4.606
F 0.062 1.046 4.482
F 2.117 1.076 3.868
C -0.878 0.710 0.928
C -2.065 0.310 1.788
C -3.286 -0.130 0.974
C -3.495 0.611 -0.348
C -2.690 0.035 -1.517
C -1.171 0.219 -1.510
C -0.498 -0.262 -0.223
H 2.230 1.396 -2.063
H 0.933 0.591 -2.943
H 2.610 0.180 -3.272
H 3.428 -1.579 -0.159
H 3.962 -1.217 -1.803
H 3.803 0.083 -0.627
H 0.397 -1.948 -2.346
H 1.524 -2.784 -1.282
H 2.049 -2.250 -2.880
H 1.267 -1.173 0.514
H 2.477 0.860 1.041
H 1.413 1.814 -0.005
H 0.378 1.942 2.225
H -1.117 1.668 0.454
H -2.332 1.162 2.418
H -1.772 -0.495 2.463
H -3.212 -1.198 0.753
H -4.172 -0.015 1.600
H -4.550 0.536 -0.619
H -3.291 1.679 -0.227
H -3.072 0.462 -2.447
H -2.905 -1.038 -1.564
H -0.926 1.273 -1.671
H -0.788 -0.322 -2.373
H -0.887 -1.260 -0.002

Frequencies (harmonic, cm-1): 15, 41, 51, 76, 87, 118, 152, 182, 188, 192, 202, 228, 246, 264, 275, 288, 322, 332, 345, 367, 386, 401, 423, 457, 460, 481, 499, 523, 572, 592, 633, 640, 660, 734, 768, 795, 807, 817, 860, 881, 897, 912, 944, 949, 956, 960, 964, 978, 994, 1018, 1034, 1042, 1051, 1054, 1058, 1087, 1110, 1124, 1136, 1160, 1175, 1198, 1207, 1222, 1235, 1238, 1252, 1264, 1282, 1288, 1296, 1304, 1312, 1326, 1336, 1346, 1348, 1365, 1376, 1383, 1391, 1394, 1396, 1400, 1405, 1407, 1412, 1427, 1434, 1484, 1487, 1489, 1493, 1494, 1496, 1499, 1507, 1511, 1512, 1521, 1527, 3008, 3008, 3012, 3017, 3023, 3025, 3027, 3029, 3029, 3033, 3038, 3046, 3061, 3067, 3074, 3090, 3095, 3097, 3100, 3103, 3104, 3109, 3124, 3125, 3150
Zero-point energy: 1015.8 kJ/mol
Entropy at 298.15 K (vibrations below 60 cm^-1 counted as 60): 577.7 J/(mol K)
Rotational constants (GHz): 0.432, 0.296, 0.197